Enthalpies of isomers, calculated (isolated molecules, 298.15 K)

C11H14FN7O4S (±1.4 kJ/mol):

isomer: ΔH relative to the lowest isomer listed (kJ/mol)
- Nc1nc(F)nc([C@@H](O)S(=O)(=O)N[C@@H]2Cc3n[nH]cc3CCO2)n1: 5
- Nc1nc(F)nc([C@@H](O)S(=O)(=O)N[C@H]2Cc3n[nH]cc3CCO2)n1: 0

C12H14O2 (±1 kJ/mol):

- CC(=O)C/C=C(/O)Cc1ccccc1: 17
- CC(=O)C/C=C(\O)Cc1ccccc1: 0

C12H14ClN5O3S (±1.3 kJ/mol):

- C#Cn1nnc(/C(=N/CC(C)(C)[C@@H]2CO[C@@H](Cl)S2)C(=O)O)n1: 9
- C#Cn1nnc(/C(=N/CC(C)(C)[C@@H]2CO[C@H](Cl)S2)C(=O)O)n1: 5
- C#Cn1nnc(/C(=N\CC(C)(C)[C@@H]2CO[C@@H](Cl)S2)C(=O)O)n1: 4
- C#Cn1nnc(/C(=N\CC(C)(C)[C@@H]2CO[C@H](Cl)S2)C(=O)O)n1: 0

C9H12N6OS2 (±1.2 kJ/mol):

- CCOc1csc(/N=N\c2csc(N)n2)c1NN: 62
- CCOc1csc(/N=N/c2csc(N)n2)c1NN: 0

C12H17N2O3P (±3 kJ/mol):

- CO/C(Cc1ccc([N+](=O)[O-])cc1)=N/CP(C)C: 218
- CC/C(=N\OC(=O)OC)c1cccc(P(C)C)n1: 42
- CP(C)[N@@]1C[C@H]1C(=O)c1ccc(N)c(O)c1CO: 0

C5H9NO (±0.7 kJ/mol):

- C=C(C)C/C=N\O: 2
- C=C(C)C/C=N/O: 0

C11H14O2 (±1 kJ/mol):

- COCC/C=C/Oc1ccccc1: 3
- COCC/C=C\Oc1ccccc1: 0

C7H14O5 (±0.9 kJ/mol):

- COC(=O)[C@@H](O)[C@@H](O)CCCO: 1
- COC(=O)[C@@H](O)[C@H](O)CCCO: 0